**Bond lengths and angles, computed (isolated molecules, atoms numbered as in the SMILES, hydrogens last)**

**COC(=O)c1ccnnc1Oc1c(SC)cc2nn[nH]c2c1O**

bond: length (Å)
C1-O2: 1.435
O2-C3: 1.337
C3=O4: 1.202
C3-C5: 1.491
C5:C6: 1.374
C6:C7: 1.398
C7:N8: 1.323
N8:N9: 1.334
N9:C10: 1.320
C10-O11: 1.346
O11-C12: 1.396
C12:C13: 1.426
C13-S14: 1.769
S14-C15: 1.808
C13:C16: 1.380
C16:C17: 1.402
C17:N18: 1.378
N18:N19: 1.291
N19:N20: 1.353
N20:C21: 1.353
C21:C22: 1.401
C22-O23: 1.348
C10:C5: 1.406
C22:C12: 1.383
C21:C17: 1.391

angle: value (degrees)
C1-O2-C3: 114.1
O2-C3-O4: 124.8
O2-C3-C5: 110.6
O4-C3-C5: 124.5
C3-C5-C6: 121.9
C3-C5-C10: 122.3
C6-C5-C10: 115.8
C5-C6-C7: 118.2
C6-C7-N8: 123.3
C7-N8-N9: 118.5
N8-N9-C10: 121.1
N9-C10-O11: 117.8
N9-C10-C5: 123.0
O11-C10-C5: 119.2

**COC(=O)c1ccsc1C**

bond: length (Å)
C1-O2: 1.431
O2-C3: 1.346
C3=O4: 1.209
C3-C5: 1.471
C5:C6: 1.427
C6:C7: 1.361
C7:S8: 1.714
S8:C9: 1.711
C9-C10: 1.495
C9:C5: 1.377

angle: value (degrees)
C1-O2-C3: 114.2
O2-C3-O4: 123.0
O2-C3-C5: 111.8
O4-C3-C5: 125.2
C3-C5-C6: 124.6
C3-C5-C9: 122.2
C6-C5-C9: 113.2
C5-C6-C7: 112.3
C6-C7-S8: 111.3
C7-S8-C9: 93.1
S8-C9-C10: 120.4
S8-C9-C5: 110.2
C10-C9-C5: 129.5

**COC(=O)c1ccsc1C(=O)O**

bond: length (Å)
C1-O2: 1.437
O2-C3: 1.329
C3=O4: 1.218
C3-C5: 1.473
C5:C6: 1.423
C6:C7: 1.364
C7:S8: 1.703
S8:C9: 1.709
C9-C10: 1.499
C10=O11: 1.206
C10-O12: 1.321
C9:C5: 1.388

angle: value (degrees)
C1-O2-C3: 114.9
O2-C3-O4: 122.0
O2-C3-C5: 112.2
O4-C3-C5: 125.8
C3-C5-C6: 121.7
C3-C5-C9: 126.0
C6-C5-C9: 112.3
C5-C6-C7: 112.2
C6-C7-S8: 112.2
C7-S8-C9: 92.5
S8-C9-C10: 113.2
S8-C9-C5: 110.9
C10-C9-C5: 135.9
C9-C10-O11: 118.9